## Electron affinities of radicals, computed (isolated molecules, 298.15 K, ±0.5 kcal/mol)

radical	anion	electron affinity (kcal/mol)
C#CCNC(=O)[N]CF	C#CCNC(=O)[N-]CF	67.8
C#CC[N]C(=O)NCF	C#CC[N-]C(=O)NCF	71.0
[C]#CCNC(=O)NCF	[C-]#CCNC(=O)NCF	85.7